**Reaction thermochemistry, calculated (gas phase, 298.15 K, ±0.5 kcal/mol)**

{"reaction": "C1CC2CONC2CS1 + OO = O=S1CCC2CONC2C1 + O", "delta_h_kcal_per_mol": -52.4, "delta_g_kcal_per_mol": -50.9}
{"reaction": "COC(=O)CCC#N + C = CC#N + CCC(=O)OC", "delta_h_kcal_per_mol": 1.1, "delta_g_kcal_per_mol": 0.1}
{"reaction": "COCC1CS1 + ClCl = ClCOCC1CS1 + Cl", "delta_h_kcal_per_mol": -31.8, "delta_g_kcal_per_mol": -31.1}
{"reaction": "CC(CF)CCN + C = CC(C)CCN + CF", "delta_h_kcal_per_mol": 6.5, "delta_g_kcal_per_mol": 5.1}
{"reaction": "ClC1CNCCO1 = C1=COCCN1 + Cl", "delta_h_kcal_per_mol": 13.4, "delta_g_kcal_per_mol": 2.3}
{"reaction": "O=[N+]([O-])C1CCCN1 + ClCl = O=[N+]([O-])C1CCC(Cl)N1 + Cl", "delta_h_kcal_per_mol": -33.3, "delta_g_kcal_per_mol": -32.3}
{"reaction": "CP(C)CC[N+](C)(C)[O-] + C = CC[N+](C)(C)[O-] + CP(C)C", "delta_h_kcal_per_mol": 1.8, "delta_g_kcal_per_mol": 0.3}
{"reaction": "CO[SiH2]C=O + C#N = CO[SiH2]C(O)C#N", "delta_h_kcal_per_mol": -19.5, "delta_g_kcal_per_mol": -8.5}